**Torsional energies (calculated, isolated molecules, the rest relaxed at each angle, atoms numbered as in the SMILES, hydrogens last, machine-learned potential, ±0.1 kcal/mol)**

C#C[C@@H]1C=CCC[C@@H]1C(F)(F)F

| C7-C8-C9-F10 angle (degrees) | energy (kcal/mol) |
| --- | --- |
| 0 | 4.2 |
| 60 | 0.2 |
| 120 | 4.3 |
| 180 | 0.1 |
| 240 | 4.3 |
| 300 | 0.2 |

FC(F)C=C=Cc1ccc(Cl)cc1

| C5-C6-C7-C8 angle (degrees) | energy (kcal/mol) |
| --- | --- |
| 0 | 0.0 |
| 60 | 3.1 |
| 120 | 3.1 |
| 180 | 0.0 |
| 240 | 3.1 |
| 300 | 3.1 |

CC[C@@H](C)SC

| C1-C2-C3-C4 angle (degrees) | energy (kcal/mol) |
| --- | --- |
| 0 | 5.1 |
| 60 | 0.6 |
| 120 | 3.1 |
| 180 | 0.0 |
| 240 | 6.1 |
| 300 | 1.9 |

C=NCC1CCC1

| C1-N2-C3-C4 angle (degrees) | energy (kcal/mol) |
| --- | --- |
| 0 | 1.9 |
| 60 | 3.1 |
| 120 | 0.0 |
| 180 | 2.3 |
| 240 | 0.0 |
| 300 | 3.1 |